Conformers, calculated (gas phase, atoms numbered as in the SMILES, hydrogens last, ±0.004 eV)

OCCc1ccncc1/C=N\c1ccccn1:

| conformer | shape | ΔE (eV) |
| --- | --- | --- |
| 1 | H18-O1-C2-C3 -90°; O1-C2-C3-C4 47°; C2-C3-C4-C5 -117°; C8-C9-C10-N11 55°; C10-N11-C12-C13 -130°; hydrogen bond O1-H···N17 1.95 Å | 0.000 |
| 2 | H18-O1-C2-C3 174°; O1-C2-C3-C4 -177°; C2-C3-C4-C5 -98°; C8-C9-C10-N11 51°; C10-N11-C12-C13 -128° | 0.192 |
| 3 | H18-O1-C2-C3 60°; O1-C2-C3-C4 -58°; C2-C3-C4-C5 105°; C8-C9-C10-N11 -51°; C10-N11-C12-C13 -82° | 0.226 |
| 4 | H18-O1-C2-C3 -72°; O1-C2-C3-C4 -67°; C2-C3-C4-C5 -93°; C8-C9-C10-N11 -82°; C10-N11-C12-C13 120° | 0.252 |
| 5 | H18-O1-C2-C3 -173°; O1-C2-C3-C4 66°; C2-C3-C4-C5 -87°; C8-C9-C10-N11 -51°; C10-N11-C12-C13 131° | 0.252 |

OCCc1ccncc1CNC1CCCCC1:

| conformer | shape | ΔE (eV) |
| --- | --- | --- |
| 1 | H18-O1-C2-C3 34°; O1-C2-C3-C4 -83°; C2-C3-C4-C5 -82°; C8-C9-C10-N11 109°; C9-C10-N11-C12 -90°; N11 on C12 axial; hydrogen bond O1-H···N11 1.86 Å | 0.000 |
| 2 | H18-O1-C2-C3 -179°; O1-C2-C3-C4 -179°; C2-C3-C4-C5 -89°; C8-C9-C10-N11 -105°; C9-C10-N11-C12 174°; N11 on C12 equatorial | 0.084 |
| 3 | H18-O1-C2-C3 67°; O1-C2-C3-C4 64°; C2-C3-C4-C5 -91°; C8-C9-C10-N11 -106°; C9-C10-N11-C12 170°; N11 on C12 axial | 0.135 |
| 4 | H18-O1-C2-C3 175°; O1-C2-C3-C4 -61°; C2-C3-C4-C5 -55°; C8-C9-C10-N11 121°; C9-C10-N11-C12 -57°; N11 on C12 equatorial | 0.156 |
| 5 | H18-O1-C2-C3 -60°; O1-C2-C3-C4 63°; C2-C3-C4-C5 -97°; C8-C9-C10-N11 -54°; C9-C10-N11-C12 -72°; N11 on C12 axial | 0.177 |

OCCc1ccncc1O:

| conformer | shape | ΔE (eV) |
| --- | --- | --- |
| 1 | H11-O1-C2-C3 -163°; O1-C2-C3-C4 72°; C2-C3-C4-C5 105°; C8-C9-O10-H19 -150°; hydrogen bond O10-H···O1 1.81 Å | 0.000 |
| 2 | H11-O1-C2-C3 -64°; O1-C2-C3-C4 63°; C2-C3-C4-C5 -98°; C8-C9-O10-H19 -1° | 0.108 |